**Conformers, calculated (gas phase, atoms numbered as in the SMILES, hydrogens last, machine-learned potential, ±0.4 kJ/mol)**

[N-]=[N+]=NC(=O)COc1ccccc1

conformer: shape | relative energy (kJ/mol)
1: N2-N3-C4-O5 -3°; N3-C4-C6-O7 -26°; C4-C6-O7-C8 -69°; C6-O7-C8-C9 178° | 0.00
2: N2-N3-C4-O5 1°; N3-C4-C6-O7 -174°; C4-C6-O7-C8 75°; C6-O7-C8-C9 179° | 1.19
3: N2-N3-C4-O5 0°; N3-C4-C6-O7 -179°; C4-C6-O7-C8 -179°; C6-O7-C8-C9 180° | 4.10

[N-]=[N+]=NC(=O)C[SiH3]

1: N2-N3-C4-O5 0°; N3-C4-C6-Si7 -84° | 0.00
2: N2-N3-C4-O5 0°; N3-C4-C6-Si7 -90° | 0.05
3: N2-N3-C4-O5 0°; N3-C4-C6-Si7 179° | 5.19

[N-]=[N+]=NC(=O)Cc1ccc(C(F)(F)F)cc1

1: N2-N3-C4-O5 -2°; N3-C4-C6-C7 -82°; C4-C6-C7-C8 -76°; C9-C10-C11-F12 -91° | 0.00
2: N2-N3-C4-O5 -2°; N3-C4-C6-C7 -83°; C4-C6-C7-C8 -76°; C9-C10-C11-F12 -31° | 0.08
3: N2-N3-C4-O5 2°; N3-C4-C6-C7 84°; C4-C6-C7-C8 -107°; C9-C10-C11-F12 -159° | 0.16
4: N2-N3-C4-O5 0°; N3-C4-C6-C7 -173°; C4-C6-C7-C8 104°; C9-C10-C11-F12 -159° | 2.21

[N-]=[N+]=NC(=O)Cc1ccc(N)cc1

1: N2-N3-C4-O5 2°; N3-C4-C6-C7 78°; C4-C6-C7-C8 -96°; C9-C10-N11-H18 27° | 0.00
2: N2-N3-C4-O5 3°; N3-C4-C6-C7 80°; C4-C6-C7-C8 75°; C9-C10-N11-H18 27° | 0.16
3: N2-N3-C4-O5 1°; N3-C4-C6-C7 -165°; C4-C6-C7-C8 -67°; C9-C10-N11-H18 28° | 3.11

[N-]=[N+]=NC(=O)Cc1ccc([N+](=O)[O-])cc1

1: N2-N3-C4-O5 1°; N3-C4-C6-C7 85°; C4-C6-C7-C8 -102°; C9-C10-N11-O12 -179° | 0.00
2: N2-N3-C4-O5 1°; N3-C4-C6-C7 84°; C4-C6-C7-C8 69°; C9-C10-N11-O12 179° | 0.01
3: N2-N3-C4-O5 -2°; N3-C4-C6-C7 -79°; C4-C6-C7-C8 -83°; C9-C10-N11-O12 178° | 0.03
4: N2-N3-C4-O5 0°; N3-C4-C6-C7 -180°; C4-C6-C7-C8 -89°; C9-C10-N11-O12 0° | 1.87

C#CCC(=O)NCC(=O)OC

1: C2-C3-C4-O5 -179°; C3-C4-N6-C7 -180°; C4-N6-C7-C8 178°; N6-C7-C8-O9 0°; C7-C8-O10-C11 180° | 0.00
2: C2-C3-C4-O5 178°; C3-C4-N6-C7 171°; C4-N6-C7-C8 -75°; N6-C7-C8-O9 -12°; C7-C8-O10-C11 179° | 4.10